# Bonds broken and formed, computed (isolated molecules, 298.15 K, bond dissociation enthalpies in kcal/mol, ±0.6 kcal/mol)

CS(=O)CCc1ccc(C#N)cc1 + chlorine (ClCl) → CS(=O)CCc1ccc(C#N)cc1Cl + hydrogen chloride (Cl)
Broken: C-H in CS(=O)CCc1ccc(C#N)cc1 114.0, Cl-Cl in chlorine (ClCl) 57.8
Formed: C-Cl in CS(=O)CCc1ccc(C#N)cc1Cl 98.1, H-Cl in hydrogen chloride (Cl) 103.0
ΔH = 171.8 - 201.1 = -29.3 kcal/mol

O=[N+]([O-])c1cncc(F)c1 + ammonia (N) → Nc1cncc([N+](=O)[O-])c1 + hydrogen fluoride (F)
Broken: C-F in O=[N+]([O-])c1cncc(F)c1 124.8, N-H in ammonia (N) 107.2
Formed: C-N in Nc1cncc([N+](=O)[O-])c1 105.7, F-H in hydrogen fluoride (F) 136.3
ΔH = 232.0 - 242.0 = -10.0 kcal/mol